## Bond lengths and angles (calculated, gas phase, atoms numbered as in the SMILES, hydrogens last)

### CSc1c(N(C)N)cc(OC(F)(F)F)c2noc(NC(C)=O)c12

bond,length (Å)
C1-S2,1.808
S2-C3,1.769
C3:C4,1.378
C4-N5,1.423
N5-C6,1.461
N5-N7,1.422
C4:C8,1.437
C8:C9,1.356
C9-O10,1.389
O10-C11,1.351
C11-F12,1.317
C11-F13,1.328
C11-F14,1.337
C9:C15,1.423
C15:N16,1.319
N16:O17,1.414
O17:C18,1.328
C18-N19,1.365
N19-C20,1.395
C20-C21,1.500
C20=O22,1.210
C18:C23,1.383
C23:C3,1.426
C23:C15,1.423
C1-H24,1.088
C1-H25,1.086
C1-H26,1.086
C6-H27,1.098
C6-H28,1.085
C6-H29,1.088
N7-H30,1.011
N7-H31,1.019
C8-H32,1.079
N19-H33,1.014
C21-H34,1.084
C21-H35,1.088
C21-H36,1.088

angle,value (degrees)
C1-S2-C3,99.8
S2-C3-C4,123.1
S2-C3-C23,119.4
C4-C3-C23,117.6
C3-C4-N5,120.1
C3-C4-C8,120.1
N5-C4-C8,119.7
C4-N5-C6,113.4
C4-N5-N7,112.0
C6-N5-N7,112.0
C4-C8-C9,122.3
C8-C9-O10,121.2
C8-C9-C15,119.5
O10-C9-C15,119.1

### CC(C)(C)N(C(=O)C1CC1)[C@H]1[C@H]2CC[C@@H](Cl)[C@]21[C@H](F)C(=O)CCO

bond,length (Å)
C1-C2,1.526
C2-C3,1.526
C2-C4,1.531
C2-N5,1.507
N5-C6,1.381
C6=O7,1.223
C6-C8,1.496
C8-C9,1.510
C9-C10,1.488
N5-C11,1.435
C11-C12,1.501
C12-C13,1.521
C13-C14,1.533
C14-C15,1.519
C15-Cl16,1.793
C15-C17,1.516
C17-C18,1.507
C18-F19,1.397
C18-C20,1.521
C20=O21,1.209
C20-C22,1.514
C22-C23,1.510
C23-O24,1.426
C10-C8,1.514
C17-C11,1.525
C17-C12,1.519
C1-H25,1.086
C1-H26,1.089
C1-H27,1.089
C3-H28,1.088
C3-H29,1.086
C3-H30,1.091
C4-H31,1.090
C4-H32,1.086
C4-H33,1.091
C8-H34,1.077
C9-H35,1.080
C9-H36,1.079
C10-H37,1.078
C10-H38,1.079
C11-H39,1.084
C12-H40,1.081
C13-H41,1.088
C13-H42,1.091
C14-H43,1.087
C14-H44,1.088
C15-H45,1.088
C18-H46,1.091
C22-H47,1.089
C22-H48,1.093
C23-H49,1.092
C23-H50,1.090
O24-H51,0.958

angle,value (degrees)
C1-C2-C3,109.4
C1-C2-C4,107.3
C1-C2-N5,109.8
C3-C2-C4,110.3
C3-C2-N5,110.7
C4-C2-N5,109.2
C2-N5-C6,117.4
C2-N5-C11,120.1
C6-N5-C11,119.0
N5-C6-O7,121.7
N5-C6-C8,118.9
O7-C6-C8,119.4
C6-C8-C9,116.8
C6-C8-C10,114.6

### C=C[C@H](N)O/C=C\C=O

bond,length (Å)
C1=C2,1.330
C2-C3,1.498
C3-N4,1.421
C3-O5,1.455
O5-C6,1.343
C6=C7,1.343
C7-C8,1.460
C8=O9,1.215
C1-H10,1.080
C1-H11,1.080
C2-H12,1.082
C3-H13,1.094
N4-H14,1.009
N4-H15,1.011
C6-H16,1.087
C7-H17,1.079
C8-H18,1.101

angle,value (degrees)
C1-C2-C3,123.9
C2-C3-N4,112.4
C2-C3-O5,104.8
N4-C3-O5,114.0
C3-O5-C6,114.7
O5-C6-C7,123.3
C6-C7-C8,123.2
C7-C8-O9,123.2

### N#CN1C[C@H]1CO

bond,length (Å)
N1#C2,1.162
C2-N3,1.345
N3-C4,1.484
C4-C5,1.474
C5-C6,1.511
C6-O7,1.409
C5-N3,1.487
C4-H8,1.079
C4-H9,1.080
C5-H10,1.082
C6-H11,1.093
C6-H12,1.090
O7-H13,0.962

angle,value (degrees)
N1-C2-N3,176.6
C2-N3-C4,117.2
C2-N3-C5,115.7
C4-N3-C5,59.5
N3-C4-C5,60.4
C4-C5-C6,120.6
C4-C5-N3,60.2
C6-C5-N3,119.5
C5-C6-O7,113.6